**Computed reaction energies (isolated molecules, 298.15 K, ±0.7 kcal/mol)**

reaction: type; heat of reaction (kcal/mol)
- COC1CCCC(C(=O)O)C1 + methylamine (CN) -> CNC(=O)C1CCCC(OC)C1 + water (O): condensation of the acid with methylamine; -5.8
- COC1CCCC(C(=O)O)C1 + methanol (CO) -> COC(=O)C1CCCC(OC)C1 + water (O): esterification with methanol; -4.8
- COC1CCCC(C(=O)OO)C1 + dimethyl sulfide (CSC) -> COC1CCCC(C(=O)O)C1 + dimethyl sulfoxide (CS(C)=O): oxidation of dimethyl sulfide by the hydroperoxide; -47.0
- COC1CCCC(C(=O)OO)C1 + hydrogen ([H][H]) -> COC1CCCC(C(=O)O)C1 + water (O): reduction of the hydroperoxide with hydrogen; -77.5